# Isomers (computed, isolated molecules, 298.15 K)

## C8H16N2O (±0.2 kcal/mol)

isomer	enthalpy above the lowest of these (kcal/mol)
O/N=C\[C@H]1CCCCCNC1	0.5
O/N=C/[C@H]1CCCCCNC1	0.0

## C9H14F3NO4 (±0.7 kcal/mol)

isomer	enthalpy above the lowest of these (kcal/mol)
CO[C@H]1[C@@H](C)[C@H](OC(F)(F)F)C[C@]2(NO)O[C@H]12	75.0
COC(=O)CO[C@H]1C[C@H](OC(F)(F)F)CCN1	13.7
NC(=O)[C@H]1OCC[C@@H](OC(F)(F)F)[C@@H]1CCO	0.0